## Computed conformers (isolated molecules, atoms numbered as in the SMILES, hydrogens last, ±0.4 kJ/mol)

### CS[C@@H]1CCN=N1

| conformer | shape | ΔE (kJ/mol) |
| --- | --- | --- |
| 1 | C1-S2-C3-C4 176° | 0.00 |
| 2 | C1-S2-C3-C4 56° | 0.72 |
| 3 | C1-S2-C3-C4 -176° | 0.96 |
| 4 | C1-S2-C3-C4 63° | 3.51 |
| 5 | C1-S2-C3-C4 -66° | 11.37 |

### C#CCC(=O)O[C@@H](C=C)C(C)=O

| conformer | shape | ΔE (kJ/mol) |
| --- | --- | --- |
| 1 | C2-C3-C4-O5 -13°; C3-C4-O6-C7 174°; C4-O6-C7-C8 177°; O6-C7-C8-C9 -129°; O6-C7-C10-C11 153° | 0.00 |
| 2 | C2-C3-C4-O5 -117°; C3-C4-O6-C7 177°; C4-O6-C7-C8 177°; O6-C7-C8-C9 -130°; O6-C7-C10-C11 154° | 0.68 |
| 3 | C2-C3-C4-O5 -142°; C3-C4-O6-C7 173°; C4-O6-C7-C8 173°; O6-C7-C8-C9 5°; O6-C7-C10-C11 160° | 2.74 |
| 4 | C2-C3-C4-O5 141°; C3-C4-O6-C7 180°; C4-O6-C7-C8 176°; O6-C7-C8-C9 -132°; O6-C7-C10-C11 155° | 3.53 |